# Reaction thermochemistry (calculated, gas phase, 298.15 K, ±0.03 eV)

reaction: type; reaction enthalpy (eV); ΔG (eV)
COc1ncc([N+](=O)[O-])cc1[N+](=O)[O-] + O (water) = COc1ncccc1[N+](=O)[O-] + O[N+](=O)[O-] (nitric acid): reverse of the nitration of the aromatic ring with nitric acid; 1.152; 1.095